Car of single atoms of C, C26, computed

Start (Å):
C -5.15 -0.07 -0.03
C -3.50 0.03 0.04
C -2.10 0.04 0.07
C -0.69 0.05 -0.04
C 0.99 0.04 -0.02
C 2.37 -0.04 -0.01
C 3.95 0.01 -0.06
C 5.14 0.27 -0.02
C 5.13 1.77 0.06
C 3.80 1.89 0.07
C 2.48 2.28 0.09
C 1.82 3.61 -0.03
C 0.49 4.11 0.05
C -0.84 3.93 0.02
C -2.23 3.64 -0.16
C -2.82 2.42 0.05
C -4.03 2.03 0.03
C -5.04 1.57 -0.04
C -1.66 -1.61 -0.03
C -4.51 -1.54 0.00
C -3.73 -2.70 0.01
C -2.30 -2.75 -0.02
C 4.46 -1.55 -0.11
C 1.63 -1.53 -0.00
C 2.41 -2.69 0.04
C 3.74 -2.69 -0.10

Relaxed: C26
Energy released: 26.8 eV, ±2%

* * *

Car of single atoms of H, O and S, H8S9O9

Start (Å):
S (-4.32, 0.04, 0.05); O (-3.15, 0.02, -0.01); H (-1.92, -0.02, -0.03); S (-0.51, 0.02, -0.01); O (0.77, 0.00, 0.08); H (2.09, -0.03, 0.01); S (3.47, 0.04, -0.04); O (4.45, 0.30, 0.04); H (4.53, 1.51, -0.05); S (3.39, 1.77, -0.04); O (2.27, 1.91, -0.02); H (1.55, 3.13, 0.03); S (0.49, 3.57, 0.09); O (-0.82, 3.52, 0.08); H (-1.90, 3.36, 0.09); S (-2.49, 2.12, -0.09); O (-3.63, 1.72, 0.05); H (-4.47, 1.28, -0.07); S (-1.48, -1.27, -0.07); O (-3.83, -1.40, -0.04); H (-3.26, -2.46, -0.03); S (-1.99, -2.36, 0.06); O (3.89, -1.21, -0.01); H (1.45, -1.43, 0.00); S (2.04, -2.36, -0.02); O (3.14, -2.45, 0.05)

Relaxed: H2S4O2, H2S2O3, HSO2, H2SO and HSO
Energy released: 3227 kcal/mol, ±2%

Relaxed positions (Å):
S (-4.40, 0.15, -0.14); O (-3.89, 0.62, -1.60); H (-2.94, 0.82, -1.57); S (-0.61, 0.32, 1.18); O (0.98, 0.08, 1.68); H (2.91, -1.35, 2.13); S (3.87, -1.85, 1.34); O (4.00, -0.97, 0.22); H (3.14, 0.61, -0.10); S (2.04, 1.35, 1.57); O (2.49, 1.33, 0.02); H (0.49, 2.74, -0.58); S (1.01, 3.14, -1.77); O (-0.07, 3.99, -2.38); H (-1.72, 4.44, -0.48); S (-2.48, 3.55, -1.12); O (-3.66, 3.36, 0.05); H (-4.37, 3.97, -0.16); S (-0.66, -0.06, -0.79); O (-3.94, -1.22, 0.13); H (-2.24, -2.10, -0.64); S (-0.96, -2.08, -1.07); O (5.00, -2.23, 2.10); H (0.92, -3.09, 1.15); S (1.69, -3.00, 0.05); O (3.17, -3.20, 0.88)

Heated to 2200 K, 1.5 ps at each temperature: H2S2O3, 2 HSO2, HS3, H2SO and HSO

* * *

Cube of single atoms of S and Zn, Zn17S2

Start (Å):
Zn (0.06, -0.07, 0.06); Zn (2.19, 0.07, -0.07); Zn (4.49, 0.08, -0.05); Zn (4.69, 1.97, 0.08); Zn (4.67, 4.07, -0.06); Zn (2.91, 4.52, 0.00); Zn (0.70, 4.59, -0.15); Zn (-0.01, 3.20, -0.04); Zn (-0.09, 0.01, 3.46); Zn (3.23, -0.11, 4.52); Zn (4.59, 0.61, 4.64); Zn (4.69, 2.90, 4.64); Zn (4.08, 4.62, 4.62); Zn (2.03, 4.57, 4.64); Zn (-0.03, 4.45, 4.62); Zn (0.04, 2.17, 4.64); S (4.64, 0.01, 2.43); Zn (4.57, 4.62, 2.35); S (-0.04, 4.66, 2.37)

Relaxed: Zn17S2
Energy released: 751 kcal/mol, ±2%

Relaxed positions (Å):
Zn -0.14 1.30 3.00
Zn 1.76 2.16 1.09
Zn 3.33 0.27 1.72
Zn 4.17 2.22 0.32
Zn 5.50 4.35 0.64
Zn 3.01 4.58 0.29
Zn 0.64 4.97 0.60
Zn -0.72 2.36 0.81
Zn 1.67 0.89 4.78
Zn 3.23 -0.79 4.30
Zn 6.06 0.13 2.87
Zn 5.96 2.46 2.33
Zn 3.25 2.40 3.42
Zn 2.06 4.74 2.71
Zn -0.79 4.17 3.01
Zn 0.91 3.19 4.42
S 4.50 -1.57 2.60
Zn 4.59 4.55 2.92
S -1.58 4.54 0.87

Heated to 2200 K, 1.5 ps at each temperature: Zn12S2 and 5 Zn